Vibrations (computed, isolated molecules, harmonic):

C#C/C=C(/O)CCCl, C6H7ClO

Vibrational wavenumbers, cm⁻¹: 28, 104, 152, 172, 218, 300, 390, 415, 454, 478, 563, 579, 626, 664, 679, 790, 840, 922, 986, 1050, 1058, 1175, 1217, 1256, 1306, 1334, 1363, 1428, 1474, 1492, 1716, 2154, 3049, 3097, 3110, 3166, 3193, 3462, 3778
Zero-point energy: 71.8 kcal/mol
Entropy at 298.15 K (vibrations below 60 cm^-1 counted as 60): 387.7 J/(mol K)
Rotational constants (GHz): 3.540, 0.876, 0.738

C#C/C=C(\O)CCCl, C6H7ClO

Vibrational wavenumbers, cm⁻¹: 49, 62, 122, 152, 229, 355, 368, 429, 481, 529, 582, 599, 673, 679, 698, 766, 874, 936, 975, 1014, 1071, 1166, 1189, 1240, 1330, 1336, 1381, 1422, 1469, 1492, 1704, 2148, 3039, 3102, 3121, 3168, 3224, 3460, 3731
Zero-point energy: 72.0 kcal/mol
Entropy at 298.15 K (vibrations below 60 cm^-1 counted as 60): 391.8 J/(mol K)
Rotational constants (GHz): 3.271, 0.875, 0.793

C#C/C=C(/O)CCF, C6H7FO

Vibrational wavenumbers, cm⁻¹: 47, 119, 157, 182, 232, 330, 410, 452, 460, 499, 563, 577, 637, 663, 796, 839, 886, 986, 1042, 1058, 1106, 1215, 1256, 1282, 1305, 1370, 1418, 1434, 1468, 1523, 1721, 2154, 3045, 3078, 3116, 3140, 3193, 3463, 3802
Zero-point energy: 72.9 kcal/mol
Entropy at 298.15 K (vibrations below 60 cm^-1 counted as 60): 378.0 J/(mol K)
Rotational constants (GHz): 4.059, 1.164, 0.945

C#C/C=C(\O)CCF, C6H7FO

Vibrational wavenumbers, cm⁻¹: 51, 76, 123, 158, 243, 366, 405, 428, 492, 536, 580, 602, 677, 681, 767, 877, 892, 981, 1039, 1070, 1108, 1184, 1234, 1285, 1336, 1380, 1412, 1437, 1466, 1522, 1704, 2148, 3048, 3072, 3118, 3135, 3224, 3461, 3731
Zero-point energy: 73.0 kcal/mol
Entropy at 298.15 K (vibrations below 60 cm^-1 counted as 60): 382.6 J/(mol K)
Rotational constants (GHz): 4.497, 1.045, 0.987